Enthalpies of isomers, computed (isolated molecules, 298.15 K, ±0.2 kcal/mol):

C9H17NO

isomer: relative enthalpy (kcal/mol)
- C/N=C(/CCCO)C1CCC1: 0.0
- C/N=C(\CCCO)C1CCC1: 2.0

C9H11F2N3O3S2

- N[C@@H]1OC[C@@H](Cc2nsnc2C(=O)[C@@H](O)C(F)F)S1: 0.0
- N[C@@H]1OC[C@@H](Cc2nsnc2C(=O)[C@H](O)C(F)F)S1: 0.6
- N[C@@H]1OC[C@H](Cc2nsnc2C(=O)[C@H](O)C(F)F)S1: 0.7
- N[C@@H]1OC[C@H](Cc2nsnc2C(=O)[C@@H](O)C(F)F)S1: 0.7